Bond lengths and angles (computed, gas phase, atoms numbered as in the SMILES, hydrogens last)

ONc1ccc(CC[C@H]2COc3ocnc3C2)cc1:

bond: length (Å)
O1-N2: 1.423
N2-C3: 1.414
C3:C4: 1.396
C4:C5: 1.385
C5:C6: 1.398
C6-C7: 1.506
C7-C8: 1.532
C8-C9: 1.525
C9-C10: 1.528
C10-O11: 1.444
O11-C12: 1.331
C12:O13: 1.350
O13:C14: 1.369
C14:N15: 1.287
N15:C16: 1.396
C16-C17: 1.486
C6:C18: 1.391
C18:C19: 1.393
C19:C3: 1.389
C17-C9: 1.538
C16:C12: 1.347
O1-H20: 0.960
N2-H21: 1.012
C4-H22: 1.083
C5-H23: 1.083
C7-H24: 1.092
C7-H25: 1.091
C8-H26: 1.094
C8-H27: 1.093
C9-H28: 1.094
C10-H29: 1.086
C10-H30: 1.094
C14-H31: 1.074
C17-H32: 1.094
C17-H33: 1.090
C18-H34: 1.083
C19-H35: 1.079

angle: value (degrees)
O1-N2-C3: 111.7
N2-C3-C4: 118.2
N2-C3-C19: 122.2
C4-C3-C19: 119.5
C3-C4-C5: 120.1
C4-C5-C6: 121.3
C5-C6-C7: 120.7
C5-C6-C18: 117.7
C7-C6-C18: 121.6
C6-C7-C8: 112.8
C7-C8-C9: 113.7
C8-C9-C10: 108.8
C8-C9-C17: 112.6
C10-C9-C17: 111.0

CC(C)(C)CC(=O)OC(=O)CC#N:

bond: length (Å)
C1-C2: 1.528
C2-C3: 1.528
C2-C4: 1.527
C2-C5: 1.531
C5-C6: 1.497
C6=O7: 1.196
C6-O8: 1.386
O8-C9: 1.376
C9=O10: 1.189
C9-C11: 1.522
C11-C12: 1.460
C12#N13: 1.156
C1-H14: 1.091
C1-H15: 1.088
C1-H16: 1.091
C3-H17: 1.091
C3-H18: 1.091
C3-H19: 1.090
C4-H20: 1.092
C4-H21: 1.088
C4-H22: 1.090
C5-H23: 1.094
C5-H24: 1.093
C11-H25: 1.089
C11-H26: 1.087

angle: value (degrees)
C1-C2-C3: 109.0
C1-C2-C4: 110.4
C1-C2-C5: 110.7
C3-C2-C4: 109.0
C3-C2-C5: 106.7
C4-C2-C5: 110.9
C2-C5-C6: 116.9
C5-C6-O7: 129.4
C5-C6-O8: 109.5
O7-C6-O8: 121.1
C6-O8-C9: 118.8
O8-C9-O10: 120.4
O8-C9-C11: 116.8
O10-C9-C11: 122.7

C=C[C@H](O/C=C/CN)c1ccco1:

bond: length (Å)
C1=C2: 1.330
C2-C3: 1.498
C3-O4: 1.423
O4-C5: 1.360
C5=C6: 1.334
C6-C7: 1.495
C7-N8: 1.464
C3-C9: 1.496
C9:C10: 1.355
C10:C11: 1.433
C11:C12: 1.354
C12:O13: 1.362
O13:C9: 1.360
C1-H14: 1.082
C1-H15: 1.080
C2-H16: 1.083
C3-H17: 1.094
C5-H18: 1.082
C6-H19: 1.082
C7-H20: 1.097
C7-H21: 1.092
N8-H22: 1.012
N8-H23: 1.011
C10-H24: 1.075
C11-H25: 1.075
C12-H26: 1.074

angle: value (degrees)
C1-C2-C3: 123.0
C2-C3-O4: 106.7
C2-C3-C9: 111.5
O4-C3-C9: 110.2
C3-O4-C5: 116.6
O4-C5-C6: 128.5
C5-C6-C7: 120.9
C6-C7-N8: 109.9
C3-C9-C10: 133.2
C3-C9-O13: 116.1
C10-C9-O13: 110.6
C9-C10-C11: 106.0
C10-C11-C12: 106.2
C11-C12-O13: 110.5